Calculated deprotonation enthalpies of CC(C)c1cc(C(F)(F)F)n[nH]1 (isolated molecules, 298.15 K, ±0.02 eV)

| ion formed | atom | deprotonation enthalpy (eV) |
| --- | --- | --- |
| CC(C)c1cc(C(F)(F)F)n[n-]1 | N | 14.738 |